**Enthalpies of isomers (computed, gas phase, 298.15 K, ±1 kJ/mol)**

C6H11NO3

| isomer | relative enthalpy (kJ/mol) |
| --- | --- |
| CN(C)CO/C=C/C(=O)O | 0 |
| CN(C)CO/C=C\C(=O)O | 16 |

C12H20N6O

| isomer | relative enthalpy (kJ/mol) |
| --- | --- |
| O=C(Nc1nnc[nH]1)N[C@@H]1CCC[C@H]2CNCC[C@@H]21 | 31 |
| O=C(Nc1nnc[nH]1)N[C@@H]1CCC[C@H]2CNCC[C@H]21 | 10 |
| O=C(Nc1nnc[nH]1)N[C@@H]1CCC[C@@H]2CNCC[C@H]21 | 0 |
| O=C(Nc1nnc[nH]1)N[C@@H]1CCC[C@@H]2CNCC[C@@H]21 | 6 |